Bond dissociation enthalpy by substituent, computed (isolated molecules, 298.15 K, from a machine-learned potential, ±0.5 kcal/mol)

substituent: molecule; product; bond dissociation enthalpy (kcal/mol)
methoxycarbonyl: COC(=O)c1cncc(C=O)c1; COC(=O)c1cn[c]c(C=O)c1 + [H]; 107.6
carbamoyl: NC(=O)c1cncc(C=O)c1; NC(=O)c1cn[c]c(C=O)c1 + [H]; 107.6
hydroxymethyl: O=Cc1cncc(CO)c1; O=Cc1[c]ncc(CO)c1 + [H]; 107.7
trifluoromethyl: O=Cc1cncc(C(F)(F)F)c1; O=Cc1[c]ncc(C(F)(F)F)c1 + [H]; 108.0
acetamido: CC(=O)Nc1cncc(C=O)c1; CC(=O)Nc1cn[c]c(C=O)c1 + [H]; 108.1
mercapto: O=Cc1cncc(S)c1; O=Cc1[c]ncc(S)c1 + [H]; 108.2
ethynyl: C#Cc1cncc(C=O)c1; C#Cc1cn[c]c(C=O)c1 + [H]; 109.5
fluoro: O=Cc1cncc(F)c1; O=Cc1[c]ncc(F)c1 + [H]; 110.2